Reaction enthalpies from bond strengths (computed, isolated molecules, 298.15 K, bond dissociation enthalpies in kJ/mol, from a machine-learned potential, ±1.9 kJ/mol):

FC(F)(F)CC=S + Cl → FC(F)(F)C(Cl)C=S + [H][H]
Broken: C-H in FC(F)(F)CC=S 348.9, Cl-H in Cl 431.1
Formed: C-Cl in FC(F)(F)C(Cl)C=S 257.0, H-H in [H][H] 435.4
ΔH = 780.0 - 692.4 = 87.6 kJ/mol